Conformers (computed, isolated molecules, atoms numbered as in the SMILES, hydrogens last, machine-learned potential, ±0.1 kcal/mol)

CCOc1ccc(Nc2cc3c(s2)CC[C@H](CO)[C@](C)(F)O3)o1:

conformer	shape	ΔE (kcal/mol)
1	C1-C2-O3-C4 180°; C2-O3-C4-C5 -1°; C6-C7-N8-C9 -7°; C7-N8-C9-C10 -33°; C15-C16-C17-O18 -60°	0.00
2	C1-C2-O3-C4 -179°; C2-O3-C4-C5 1°; C6-C7-N8-C9 -7°; C7-N8-C9-C10 141°; C15-C16-C17-O18 57°	1.18
3	C1-C2-O3-C4 -80°; C2-O3-C4-C5 -2°; C6-C7-N8-C9 19°; C7-N8-C9-C10 -150°; C15-C16-C17-O18 -47°	1.68
4	C1-C2-O3-C4 -70°; C2-O3-C4-C5 -90°; C6-C7-N8-C9 -22°; C7-N8-C9-C10 -21°; C15-C16-C17-O18 -60°	1.79
5	C1-C2-O3-C4 -79°; C2-O3-C4-C5 -4°; C6-C7-N8-C9 -2°; C7-N8-C9-C10 -173°; C15-C16-C17-O18 57°	2.90

CCOc1ccc(Nc2cc3c(s2)CC[C@H](CO)[C@@](C)(F)O3)o1:

conformer	shape	ΔE (kcal/mol)
1	C1-C2-O3-C4 -179°; C2-O3-C4-C5 0°; C6-C7-N8-C9 -75°; C7-N8-C9-C10 175°; C15-C16-C17-O18 -71°	0.00
2	C1-C2-O3-C4 178°; C2-O3-C4-C5 -122°; C6-C7-N8-C9 11°; C7-N8-C9-C10 -144°; C15-C16-C17-O18 -71°	0.43
3	C1-C2-O3-C4 -179°; C2-O3-C4-C5 -1°; C6-C7-N8-C9 -39°; C7-N8-C9-C10 178°; C15-C16-C17-O18 54°	0.76
4	C1-C2-O3-C4 -180°; C2-O3-C4-C5 -2°; C6-C7-N8-C9 -25°; C7-N8-C9-C10 -9°; C15-C16-C17-O18 -54°	1.73
5	C1-C2-O3-C4 79°; C2-O3-C4-C5 5°; C6-C7-N8-C9 13°; C7-N8-C9-C10 -149°; C15-C16-C17-O18 158°	2.33

COC[C@](N)(O)CC(=O)OC:

conformer	shape	ΔE (kcal/mol)
1	C1-O2-C3-C4 -180°; O2-C3-C4-N5 66°; C3-C4-N5-H17 -51°; C3-C4-O6-H19 44°; C3-C4-C7-C8 -68°; hydrogen bond O6-H···O2 2.19 Å	0.00
2	C1-O2-C3-C4 180°; O2-C3-C4-N5 -177°; C3-C4-N5-H17 -177°; C3-C4-O6-H19 -82°; C3-C4-C7-C8 69°; hydrogen bond O6-H···O9 1.96 Å	0.18
3	C1-O2-C3-C4 85°; O2-C3-C4-N5 -77°; C3-C4-N5-H17 -60°; C3-C4-O6-H19 -70°; C3-C4-C7-C8 62°; hydrogen bond O6-H···O9 1.99 Å	0.69
4	C1-O2-C3-C4 166°; O2-C3-C4-N5 171°; C3-C4-N5-H17 177°; C3-C4-O6-H19 -64°; C3-C4-C7-C8 52°	0.95
5	C1-O2-C3-C4 180°; O2-C3-C4-N5 66°; C3-C4-N5-H17 -174°; C3-C4-O6-H19 45°; C3-C4-C7-C8 -77°; hydrogen bond O6-H···O2 2.18 Å	0.98

CCOc1cccc(N[C@H](C(N)=O)c2nccc(F)c2CO)c1:

conformer	shape	ΔE (kcal/mol)
1	C1-C2-O3-C4 180°; C2-O3-C4-C5 179°; C7-C8-N9-C10 167°; C8-N9-C10-C11 -160°; N9-C10-C11-N12 179°; hydrogen bond N12-H···N15 2.30 Å	0.00
2	C1-C2-O3-C4 -79°; C2-O3-C4-C5 -3°; C7-C8-N9-C10 -164°; C8-N9-C10-C11 -158°; N9-C10-C11-N12 9°; hydrogen bond O22-H···O13 1.87 Å	0.71
3	C1-C2-O3-C4 -79°; C2-O3-C4-C5 -3°; C7-C8-N9-C10 -16°; C8-N9-C10-C11 -159°; N9-C10-C11-N12 178°; hydrogen bond N12-H···N15 2.27 Å	1.57
4	C1-C2-O3-C4 179°; C2-O3-C4-C5 1°; C7-C8-N9-C10 -156°; C8-N9-C10-C11 -97°; N9-C10-C11-N12 -9°; hydrogen bond N9-H···N15 2.11 Å	2.03
5	C1-C2-O3-C4 -180°; C2-O3-C4-C5 0°; C7-C8-N9-C10 23°; C8-N9-C10-C11 -89°; N9-C10-C11-N12 -22°	2.59

FC(F)(F)O/C=C\OCS:

conformer	shape	ΔE (kcal/mol)
1	F1-C2-O5-C6 -60°; C2-O5-C6-C7 -170°; C6-C7-O8-C9 -169°; C7-O8-C9-S10 -67°; O8-C9-S10-H15 -67°	0.00
2	F1-C2-O5-C6 63°; C2-O5-C6-C7 155°; C6-C7-O8-C9 -9°; C7-O8-C9-S10 -68°; O8-C9-S10-H15 -76°	0.28
3	F1-C2-O5-C6 -60°; C2-O5-C6-C7 -157°; C6-C7-O8-C9 -17°; C7-O8-C9-S10 -70°; O8-C9-S10-H15 88°	0.42
4	F1-C2-O5-C6 60°; C2-O5-C6-C7 -164°; C6-C7-O8-C9 158°; C7-O8-C9-S10 -75°; O8-C9-S10-H15 81°	0.89
5	F1-C2-O5-C6 -179°; C2-O5-C6-C7 175°; C6-C7-O8-C9 8°; C7-O8-C9-S10 177°; O8-C9-S10-H15 -74°	2.31

CSc1cc(N)c(N)c(Cc2cnnc(CCO)n2)c1:

conformer	shape	ΔE (kcal/mol)
1	C1-S2-C3-C4 -82°; C4-C5-N6-H25 130°; C5-C7-N8-H27 -29°; C7-C9-C10-C11 -77°; C9-C10-C11-C12 -84°; hydrogen bond N8-H···N19 2.16 Å; hydrogen bond O18-H···N14 2.12 Å	0.00
2	C1-S2-C3-C4 -80°; C4-C5-N6-H25 7°; C5-C7-N8-H27 -156°; C7-C9-C10-C11 -77°; C9-C10-C11-C12 -84°; hydrogen bond N8-H···N19 2.17 Å; hydrogen bond O18-H···N14 2.13 Å	0.00
3	C1-S2-C3-C4 -92°; C4-C5-N6-H25 7°; C5-C7-N8-H27 -156°; C7-C9-C10-C11 -78°; C9-C10-C11-C12 -86°; hydrogen bond N8-H···N19 2.16 Å; hydrogen bond O18-H···N14 2.14 Å	0.02
4	C1-S2-C3-C4 -82°; C4-C5-N6-H25 132°; C5-C7-N8-H27 -31°; C7-C9-C10-C11 -75°; C9-C10-C11-C12 -77°; hydrogen bond N8-H···N19 2.22 Å; hydrogen bond O18-H···N19 2.11 Å	1.47
5	C1-S2-C3-C4 -81°; C4-C5-N6-H25 12°; C5-C7-N8-H27 -163°; C7-C9-C10-C11 -69°; C9-C10-C11-C12 -69°; hydrogen bond N8-H···N19 2.18 Å	1.84